Calculated positions (Å), relaxed molecules. Atoms in no particular order

Cl1: at (-1.422, -2.500, -0.489)
H2: at (-0.600, -1.137, -2.245)
H3: at (0.938, 0.080, 2.609)
C4: at (-0.274, -0.037, -0.458)
H5: at (-0.754, 1.029, 1.305)
H6: at (-0.237, 2.025, -1.027)
C7: at (-0.372, 0.043, 1.036)
C8: at (0.371, 1.126, -1.150)
H9: at (-1.080, -0.701, 1.406)
C10: at (-0.692, -1.083, -1.170)
N11: at (0.972, -0.083, 1.613)
H12: at (1.304, -1.030, 1.483)
H13: at (1.343, 1.325, -0.699)
H14: at (0.504, 0.942, -2.214)

Bonds of each atom but hydrogen, with their lengths:
Cl1: C10 1.733
C4: C7 1.499, C8 1.499, C10 1.333
C7: C4 1.499, H5 1.091, H9 1.092, N11 1.468
C8: C4 1.499, H6 1.092, H13 1.090, H14 1.088
C10: Cl1 1.733, H2 1.080, C4 1.333
N11: H3 1.010, C7 1.468, H12 1.012

Double bond: C4=C10

C4=C10 Z: C7 and Cl1 on the same side

SMILES: C/C(=C/Cl)CN

Atoms in the order of the SMILES: C8, C4, C10, Cl1, C7, N11

---

H1: at (1.091, 1.271, 1.303)
O2: at (-3.286, 1.492, -3.148)
H3: at (1.705, -0.090, -1.034)
O4: at (2.843, 0.318, 1.558)
C5: at (0.565, -1.471, 1.006)
C6: at (0.694, -0.598, 2.251)
C7: at (0.625, -0.057, -1.079)
C8: at (-1.514, -0.672, -0.163)
H9: at (-2.100, -1.199, 0.579)
H10: at (1.616, 1.189, 2.990)
Cl11: at (1.419, -1.586, 3.569)
C12: at (-1.389, 0.697, -2.107)
C13: at (-2.161, 0.042, -1.161)
N14: at (-2.064, 1.459, -3.166)
C15: at (1.560, 0.633, 2.052)
H16: at (-0.287, -0.296, 2.615)
H17: at (-0.001, -2.364, 1.267)
H18: at (-3.237, 0.096, -1.219)
H19: at (0.556, 1.183, -2.847)
H20: at (1.562, -1.781, 0.698)
O21: at (-1.363, 2.016, -3.998)
C22: at (-0.121, -0.729, -0.108)
C23: at (-0.004, 0.659, -2.088)
H24: at (3.288, -0.211, 2.227)

Bonds of each atom but hydrogen, with their lengths:
O2: N14 1.223
O4: C15 1.410, H24 0.962
C5: C6 1.526, H17 1.089, H20 1.089, C22 1.504
C6: C5 1.526, Cl11 1.800, C15 1.518, H16 1.089
C7: H3 1.081, C22 1.397, C23 1.388
C8: H9 1.082, C13 1.387, C22 1.395
Cl11: C6 1.800
C12: C13 1.386, N14 1.469, C23 1.386
C13: C8 1.387, C12 1.386, H18 1.079
N14: O2 1.223, C12 1.469, O21 1.222
C15: H1 1.090, O4 1.410, C6 1.518, H10 1.092
O21: N14 1.222
C22: C5 1.504, C7 1.397, C8 1.395
C23: C7 1.388, C12 1.386, H19 1.079

Double bond: N14=O21
Aromatic bonds: C7:C22, C7:C23, C8:C13, C8:C22, C12:C13, C12:C23

C6 [C@@H]: H16, Cl11, C15 clockwise seen from C5

SMILES: O=[N+]([O-])c1ccc(C[C@@H](Cl)CO)cc1

Atoms in the order of the SMILES: O21, N14, O2, C12, C23, C7, C22, C5, C6, Cl11, C15, O4, C8, C13

---

H1: at (3.326, -2.765, -1.403)
H2: at (-2.079, 0.346, -2.146)
C3: at (-1.129, -0.249, -0.233)
C4: at (-2.283, 0.261, -1.062)
H5: at (-0.524, -0.533, 1.791)
H6: at (-2.414, 1.813, 1.376)
C7: at (-1.427, 1.418, 1.626)
C8: at (0.340, 1.784, -0.110)
H9: at (1.892, -0.136, 0.445)
H10: at (2.494, -3.084, 0.117)
C11: at (-1.355, -0.062, 1.260)
C12: at (1.644, -1.523, -1.047)
H13: at (-0.228, 3.244, 1.266)
H14: at (1.087, 2.422, -0.566)
O15: at (0.968, -1.891, -1.994)
N16: at (1.341, -0.395, -0.353)
H17: at (-1.312, 1.543, 2.704)
C18: at (-0.384, 2.229, 0.920)
H19: at (-2.269, -0.568, 1.566)
H20: at (3.550, -1.671, -0.018)
H21: at (-1.048, -1.311, -0.490)
C22: at (0.178, 0.410, -0.693)
C23: at (2.839, -2.297, -0.553)
O24: at (-3.371, 0.539, -0.622)
H25: at (0.163, 0.474, -1.784)

Bonds of each atom but hydrogen, with their lengths:
C3: C4 1.510, C11 1.522, H21 1.096, C22 1.534
C4: H2 1.106, C3 1.510, O24 1.206
C7: H6 1.092, C11 1.526, H17 1.091, C18 1.498
C8: H14 1.083, C18 1.335, C22 1.501
C11: C3 1.522, H5 1.093, C7 1.526, H19 1.089
C12: O15 1.220, N16 1.359, C23 1.507
O15: C12 1.220
N16: H9 1.004, C12 1.359, C22 1.455
C18: C7 1.498, C8 1.335, H13 1.084
C22: C3 1.534, C8 1.501, N16 1.455, H25 1.093
C23: H1 1.086, H10 1.090, C12 1.507, H20 1.088
O24: C4 1.206

Double bonds: C4=O24, C8=C18, C12=O15

SMILES: CC(=O)N[C@@H]1C=CCC[C@H]1C=O

Atoms in the order of the SMILES: C23, C12, O15, N16, C22, C8, C18, C7, C11, C3, C4, O24

---

S1: at (2.631, 0.292, 0.657)
C2: at (-0.733, -0.046, -0.382)
H3: at (-2.071, 0.275, -1.867)
H4: at (-0.073, 1.076, 1.405)
H5: at (1.267, -1.588, 0.910)
H6: at (-0.774, -0.522, 1.776)
H7: at (-2.455, 1.005, -0.411)
C8: at (0.394, -0.603, -0.869)
C9: at (-0.229, 0.064, 1.035)
N10: at (-1.989, 0.238, -0.864)
H11: at (0.713, -0.956, -1.837)
H12: at (2.247, 1.372, -0.035)
C13: at (1.070, -0.606, 0.478)

Bonds of each atom but hydrogen, with their lengths:
S1: H12 1.339, C13 1.810
C2: C8 1.348, C9 1.508, N10 1.375
C8: C2 1.348, H11 1.079, C13 1.507
C9: C2 1.508, H4 1.089, H6 1.091, C13 1.564
N10: C2 1.375, H3 1.007, H7 1.005
C13: S1 1.810, H5 1.091, C8 1.507, C9 1.564

Double bond: C2=C8

C13 [C@@H]: H5, S1, C9 clockwise seen from C8

SMILES: NC1=C[C@@H](S)C1

Atoms in the order of the SMILES: N10, C2, C8, C13, S1, C9

---

C1: at (-3.000, -3.217, 0.421)
C2: at (-0.234, -1.162, -0.785)
H3: at (0.773, -1.944, -2.553)
H4: at (2.195, 4.964, 0.507)
H5: at (-3.542, -3.240, -0.522)
C6: at (-2.080, -2.037, 0.446)
H7: at (1.648, 4.376, 2.075)
C8: at (1.483, -0.022, -1.630)
H9: at (-2.419, -4.134, 0.493)
O10: at (-2.106, -1.145, 1.253)
H11: at (-3.693, -3.144, 1.251)
C12: at (1.446, 1.864, 0.076)
O13: at (-1.201, -2.115, -0.579)
C14: at (1.014, 0.658, -0.526)
C15: at (2.263, 4.136, 1.209)
N16: at (-0.048, -0.059, -0.014)
H17: at (-0.608, 0.169, 0.787)
H18: at (3.297, 4.052, 1.540)
C19: at (1.812, 2.894, 0.593)
H20: at (2.310, 0.290, -2.242)
C21: at (0.688, -1.185, -1.798)

Bonds of each atom but hydrogen, with their lengths:
C1: H5 1.088, C6 1.496, H9 1.088, H11 1.084
C2: O13 1.373, N16 1.359, C21 1.370
C6: C1 1.496, O10 1.203, O13 1.353
C8: C14 1.379, H20 1.075, C21 1.419
O10: C6 1.203
C12: C14 1.415, C19 1.209
O13: C2 1.373, C6 1.353
C14: C8 1.379, C12 1.415, N16 1.380
C15: H4 1.088, H7 1.089, H18 1.089, C19 1.458
N16: C2 1.359, C14 1.380, H17 1.004
C19: C12 1.209, C15 1.458
C21: C2 1.370, H3 1.074, C8 1.419

Double bond: C6=O10
Triple bond: C12#C19
Aromatic bonds: C2:N16, C2:C21, C8:C14, C8:C21, C14:N16

SMILES: CC#Cc1ccc(OC(C)=O)[nH]1

Atoms in the order of the SMILES: C15, C19, C12, C14, C8, C21, C2, O13, C6, C1, O10, N16

---

C1: at (-0.525, 0.513, -1.093)
H2: at (0.365, 0.485, 1.563)
Br3: at (-1.965, 2.624, 0.165)
C4: at (1.400, -1.170, 0.716)
H5: at (3.516, -1.493, 1.246)
H6: at (-0.338, -0.126, -1.961)
O7: at (2.284, -0.348, -0.053)
H8: at (-2.922, 0.020, -1.188)
H9: at (-0.320, -1.104, 1.991)
H10: at (0.374, 1.087, -0.891)
C11: at (-0.872, -0.387, 0.077)
C12: at (0.132, -0.515, 1.194)
H13: at (-1.432, 2.143, -2.211)
H14: at (2.751, 0.004, 1.991)
O15: at (-2.834, 0.786, -1.779)
C16: at (2.704, -0.780, 1.246)
C17: at (-1.685, 1.431, -1.435)
O18: at (-1.927, -0.993, 0.098)
H19: at (1.294, -2.176, 0.325)

Bonds of each atom but hydrogen, with their lengths:
C1: H6 1.094, H10 1.086, C11 1.516, C17 1.518
Br3: C17 2.015
C4: O7 1.431, C12 1.505, C16 1.461, H19 1.085
O7: C4 1.431, C16 1.432
C11: C1 1.516, C12 1.507, O18 1.217
C12: H2 1.091, C4 1.505, H9 1.089, C11 1.507
O15: H8 0.971, C17 1.362
C16: C4 1.461, H5 1.081, O7 1.432, H14 1.083
C17: C1 1.518, Br3 2.015, H13 1.083, O15 1.362
O18: C11 1.217

Double bond: C11=O18

C17 [C@@H]: H13, O15, Br3 clockwise seen from C1

SMILES: O=C(C[C@@H]1CO1)C[C@@H](O)Br

Atoms in the order of the SMILES: O18, C11, C12, C4, C16, O7, C1, C17, O15, Br3